Tautomeric equilibria (calculated, isolated molecules, 298.15 K, from a machine-learned potential, ±0.5 kcal/mol)

tautomer A: tautomer B; ΔH (A to B) (kcal/mol); ΔG (A to B) (kcal/mol); B at equilibrium (%)
CS(=O)C1C=C(O)C=CC1: CS(=O)C1CC=CC(=O)C1; -9.9; -10.2; >99
CS(=O)C1C=CCC(O)=C1: CS(=O)C1CC=CC(=O)C1; -8.2; -8.1; >99
CS(=O)C1C=CCC(=O)C1: CS(=O)C1CC=CC(=O)C1; -2.8; -2.8; >99
CS(=O)C1C=CC=C(O)C1: CS(=O)C1CC=CC(=O)C1; -8.5; -9.0; >99
CC(O)=Nc1cccc(N(C)C)n1: CC(=O)Nc1cccc(N(C)C)n1; -6.1; -7.1; >99
C=C(O)N=c1cccc(N(C)C)[nH]1: CC(=O)Nc1cccc(N(C)C)n1; -38.2; -39.1; >99
C=C(O)Nc1cccc(N(C)C)n1: CC(=O)Nc1cccc(N(C)C)n1; -20.5; -21.3; >99
CC(=O)N=c1cccc(N(C)C)[nH]1: CC(=O)Nc1cccc(N(C)C)n1; -18.5; -19.0; >99
C=C(O)OC=CC(O)Br: CC(=O)OC=CC(O)Br; -25.8; -26.2; >99